## Conformers (calculated, gas phase, atoms numbered as in the SMILES, hydrogens last, machine-learned potential, ±0.4 kJ/mol)

### C=C[C@H]1C[C@H]1/C=C\OC(F)(F)F

conformer: shape | energy above the lowest (kJ/mol)
- 1: C1-C2-C3-C4 150°; C4-C5-C6-C7 -151°; C6-C7-O8-C9 -171°; C7-O8-C9-F10 59° | 0.00
- 2: C1-C2-C3-C4 19°; C4-C5-C6-C7 -143°; C6-C7-O8-C9 -175°; C7-O8-C9-F10 60° | 0.45
- 3: C1-C2-C3-C4 19°; C4-C5-C6-C7 -142°; C6-C7-O8-C9 -165°; C7-O8-C9-F10 -60° | 0.48
- 4: C1-C2-C3-C4 20°; C4-C5-C6-C7 -143°; C6-C7-O8-C9 172°; C7-O8-C9-F10 -179° | 0.49
- 5: C1-C2-C3-C4 148°; C4-C5-C6-C7 -46°; C6-C7-O8-C9 177°; C7-O8-C9-F10 -60° | 4.67

### C=C[C@H]1C[C@@H]1/C=C/OC(F)(F)F

- 1: C1-C2-C3-C4 17°; C4-C5-C6-C7 24°; C6-C7-O8-C9 -178°; C7-O8-C9-F10 -179° | 0.00
- 2: C1-C2-C3-C4 16°; C4-C5-C6-C7 22°; C6-C7-O8-C9 161°; C7-O8-C9-F10 -179° | 0.02
- 3: C1-C2-C3-C4 -92°; C4-C5-C6-C7 24°; C6-C7-O8-C9 165°; C7-O8-C9-F10 -59° | 1.25
- 4: C1-C2-C3-C4 18°; C4-C5-C6-C7 -98°; C6-C7-O8-C9 179°; C7-O8-C9-F10 180° | 1.46
- 5: C1-C2-C3-C4 -91°; C4-C5-C6-C7 25°; C6-C7-O8-C9 -162°; C7-O8-C9-F10 -180° | 1.51

### C=C[C@H]1C[C@@H]1/C=C\OC(F)(F)F

- 1: C1-C2-C3-C4 17°; C4-C5-C6-C7 146°; C6-C7-O8-C9 157°; C7-O8-C9-F10 180° | 0.00
- 2: C1-C2-C3-C4 -90°; C4-C5-C6-C7 149°; C6-C7-O8-C9 -172°; C7-O8-C9-F10 -60° | 0.92
- 3: C1-C2-C3-C4 -91°; C4-C5-C6-C7 148°; C6-C7-O8-C9 166°; C7-O8-C9-F10 -60° | 1.02
- 4: C1-C2-C3-C4 16°; C4-C5-C6-C7 -33°; C6-C7-O8-C9 -174°; C7-O8-C9-F10 -60° | 6.98
- 5: C1-C2-C3-C4 -31°; C4-C5-C6-C7 44°; C6-C7-O8-C9 -169°; C7-O8-C9-F10 60° | 10.42

### C=C[C@H]1C[C@H]1/C=C/SC

- 1: C1-C2-C3-C4 148°; C4-C5-C6-C7 -147°; C6-C7-S8-C9 140° | 0.00
- 2: C1-C2-C3-C4 148°; C4-C5-C6-C7 -151°; C6-C7-S8-C9 -139° | 0.02
- 3: C1-C2-C3-C4 13°; C4-C5-C6-C7 -21°; C6-C7-S8-C9 -145° | 6.49
- 4: C1-C2-C3-C4 147°; C4-C5-C6-C7 118°; C6-C7-S8-C9 -178° | 6.70
- 5: C1-C2-C3-C4 149°; C4-C5-C6-C7 -83°; C6-C7-S8-C9 144° | 10.42

### C=C[C@H]1C[C@H]1/C=C\SC

- 1: C1-C2-C3-C4 149°; C4-C5-C6-C7 -160°; C6-C7-S8-C9 157° | 0.00
- 2: C1-C2-C3-C4 147°; C4-C5-C6-C7 -58°; C6-C7-S8-C9 180° | 2.45
- 3: C1-C2-C3-C4 25°; C4-C5-C6-C7 158°; C6-C7-S8-C9 176° | 6.30
- 4: C1-C2-C3-C4 23°; C4-C5-C6-C7 154°; C6-C7-S8-C9 -176° | 6.61
- 5: C1-C2-C3-C4 11°; C4-C5-C6-C7 -72°; C6-C7-S8-C9 176° | 8.26

### C=C[C@H]1C[C@@H]1/C=C/SC

- 1: C1-C2-C3-C4 145°; C4-C5-C6-C7 -89°; C6-C7-S8-C9 146° | 0.00
- 2: C1-C2-C3-C4 -89°; C4-C5-C6-C7 147°; C6-C7-S8-C9 137° | 0.40
- 3: C1-C2-C3-C4 144°; C4-C5-C6-C7 -102°; C6-C7-S8-C9 -147° | 0.42
- 4: C1-C2-C3-C4 -92°; C4-C5-C6-C7 -89°; C6-C7-S8-C9 146° | 4.72